# Calculated conformers (isolated molecules, atoms numbered as in the SMILES, hydrogens last, from a machine-learned potential, ±0.1 kcal/mol)

## CC(=O)O/C=C/C=C/[N+](=O)[O-]

conformer	shape	energy above the lowest (kcal/mol)
1	C1-C2-O4-C5 180°; C2-O4-C5-C6 180°; C5-C6-C7-C8 -180°; C7-C8-N9-O10 180°	0.00
2	C1-C2-O4-C5 -180°; C2-O4-C5-C6 0°; C5-C6-C7-C8 -180°; C7-C8-N9-O10 0°	2.95
3	C1-C2-O4-C5 178°; C2-O4-C5-C6 -180°; C5-C6-C7-C8 29°; C7-C8-N9-O10 179°	3.37
4	C1-C2-O4-C5 -180°; C2-O4-C5-C6 -12°; C5-C6-C7-C8 -37°; C7-C8-N9-O10 180°	6.47
5	C1-C2-O4-C5 -1°; C2-O4-C5-C6 178°; C5-C6-C7-C8 -180°; C7-C8-N9-O10 -179°	6.86

## CC(=O)O/C=C/C=C\[N+](=O)[O-]

conformer	shape	energy above the lowest (kcal/mol)
1	C1-C2-O4-C5 180°; C2-O4-C5-C6 179°; C5-C6-C7-C8 -179°; C7-C8-N9-O10 177°	0.00
2	C1-C2-O4-C5 -178°; C2-O4-C5-C6 4°; C5-C6-C7-C8 -180°; C7-C8-N9-O10 -179°	4.05
3	C1-C2-O4-C5 -177°; C2-O4-C5-C6 -178°; C5-C6-C7-C8 11°; C7-C8-N9-O10 171°	5.94

## CC(=O)O/C=C\C=C\[N+](=O)[O-]

conformer	shape	energy above the lowest (kcal/mol)
1	C1-C2-O4-C5 -180°; C2-O4-C5-C6 -180°; C5-C6-C7-C8 180°; C7-C8-N9-O10 0°	0.00
2	C1-C2-O4-C5 179°; C2-O4-C5-C6 179°; C5-C6-C7-C8 2°; C7-C8-N9-O10 -179°	1.77
3	C1-C2-O4-C5 -2°; C2-O4-C5-C6 175°; C5-C6-C7-C8 179°; C7-C8-N9-O10 179°	7.24

## CC(=O)O/C=C/C=C/c1ccc([N+](=O)[O-])cc1

conformer	shape	energy above the lowest (kcal/mol)
1	C1-C2-O4-C5 -178°; C2-O4-C5-C6 -177°; C5-C6-C7-C8 -179°; C7-C8-C9-C10 -173°; C11-C12-N13-O14 179°	0.00
2	C1-C2-O4-C5 179°; C2-O4-C5-C6 176°; C5-C6-C7-C8 -33°; C7-C8-C9-C10 165°; C11-C12-N13-O14 180°	3.18
3	C1-C2-O4-C5 -180°; C2-O4-C5-C6 3°; C5-C6-C7-C8 180°; C7-C8-C9-C10 168°; C11-C12-N13-O14 178°	3.20

## CC(=O)O/C=C/C=C\c1ccc([N+](=O)[O-])cc1

conformer	shape	energy above the lowest (kcal/mol)
1	C1-C2-O4-C5 179°; C2-O4-C5-C6 179°; C5-C6-C7-C8 176°; C7-C8-C9-C10 -40°; C11-C12-N13-O14 -1°	0.00
2	C1-C2-O4-C5 179°; C2-O4-C5-C6 177°; C5-C6-C7-C8 175°; C7-C8-C9-C10 -39°; C11-C12-N13-O14 0°	0.01
3	C1-C2-O4-C5 179°; C2-O4-C5-C6 -35°; C5-C6-C7-C8 -170°; C7-C8-C9-C10 36°; C11-C12-N13-O14 0°	2.67
4	C1-C2-O4-C5 -178°; C2-O4-C5-C6 -179°; C5-C6-C7-C8 41°; C7-C8-C9-C10 47°; C11-C12-N13-O14 180°	3.91

## CC(=O)O/C=C\C=C/c1ccc([N+](=O)[O-])cc1

conformer	shape	energy above the lowest (kcal/mol)
1	C1-C2-O4-C5 -179°; C2-O4-C5-C6 -179°; C5-C6-C7-C8 174°; C7-C8-C9-C10 -39°; C11-C12-N13-O14 2°	0.00
2	C1-C2-O4-C5 179°; C2-O4-C5-C6 -162°; C5-C6-C7-C8 41°; C7-C8-C9-C10 32°; C11-C12-N13-O14 -180°	1.92
3	C1-C2-O4-C5 177°; C2-O4-C5-C6 -170°; C5-C6-C7-C8 41°; C7-C8-C9-C10 31°; C11-C12-N13-O14 -179°	1.98